Conformers, calculated (isolated molecules, atoms numbered as in the SMILES, hydrogens last, ±0.004 eV)

OCCn1ccnc1

| conformer | shape | relative energy (eV) |
| --- | --- | --- |
| 1 | H9-O1-C2-C3 -66°; O1-C2-C3-N4 62°; C2-C3-N4-C5 75° | 0.000 |
| 2 | H9-O1-C2-C3 -166°; O1-C2-C3-N4 70°; C2-C3-N4-C5 -73° | 0.054 |
| 3 | H9-O1-C2-C3 -162°; O1-C2-C3-N4 69°; C2-C3-N4-C5 90° | 0.060 |
| 4 | H9-O1-C2-C3 -178°; O1-C2-C3-N4 -179°; C2-C3-N4-C5 78° | 0.071 |
| 5 | H9-O1-C2-C3 -76°; O1-C2-C3-N4 -176°; C2-C3-N4-C5 79° | 0.090 |

OCCn1cnnc1

| conformer | shape | relative energy (eV) |
| --- | --- | --- |
| 1 | H9-O1-C2-C3 -75°; O1-C2-C3-N4 63°; C2-C3-N4-C5 87° | 0.000 |
| 2 | H9-O1-C2-C3 169°; O1-C2-C3-N4 -68°; C2-C3-N4-C5 72° | 0.018 |
| 3 | H9-O1-C2-C3 -179°; O1-C2-C3-N4 -179°; C2-C3-N4-C5 88° | 0.055 |
| 4 | H9-O1-C2-C3 -81°; O1-C2-C3-N4 -68°; C2-C3-N4-C5 -116° | 0.072 |
| 5 | H9-O1-C2-C3 -79°; O1-C2-C3-N4 -178°; C2-C3-N4-C5 -90° | 0.081 |